One bond to hydrogen stretched or pressed, calculated positions (Å) and forces (eV/Å, ±0.009). Atoms in the order of the SMILES, hydrogens last

molecule	bond	relaxed length (Å)	length (Å)	force on H, away from its neighbour (eV/Å)	energy above the relaxed shape (eV)
C#CCCC(=O)N(C)CCC#C	C10–H23	1.089	1.416	-4.477	0.992
C=Cc1cccc(/C=C\OC(F)(F)F)c1	C9–H23	1.079	1.186	-2.822	0.167

C#CCCC(=O)N(C)CCC#C

atom x y z Fx Fy Fz
C1 4.645 1.920 -0.537 -0.007 -0.002 0.005
C2 3.725 1.478 0.104 -0.021 -0.011 0.014
C3 2.582 0.949 0.847 0.006 0.014 -0.023
C4 1.322 0.948 -0.011 -0.014 0.013 0.007
C5 0.137 0.410 0.767 0.027 0.006 0.007
O6 0.239 0.072 1.939 0.020 0.050 0.017
N7 -1.046 0.324 0.101 -0.025 0.029 0.004
C8 -1.167 0.591 -1.322 0.000 0.006 0.024
C9 -2.169 -0.252 0.822 0.346 -0.171 0.107
C10 -2.092 -1.777 0.929 3.011 -0.900 1.603
C11 -2.114 -2.433 -0.377 0.208 0.090 0.393
C12 -2.137 -2.946 -1.467 -0.013 -0.063 -0.145
H13 5.464 2.307 -1.089 0.015 0.005 -0.007
H14 2.414 1.543 1.744 0.003 -0.002 0.000
H15 2.795 -0.063 1.186 0.004 -0.004 0.004
H16 1.105 1.962 -0.354 0.001 -0.013 0.007
H17 1.477 0.348 -0.908 0.004 -0.008 -0.015
H18 -2.221 0.709 -1.560 -0.006 -0.001 -0.009
H19 -0.773 -0.224 -1.929 0.000 -0.010 -0.006
H20 -0.656 1.513 -1.587 0.000 0.004 0.000
H21 -3.082 0.043 0.309 -0.028 -0.061 -0.005
H22 -2.175 0.163 1.827 -0.006 0.013 0.016
H23 -0.905 -2.119 1.622 -3.758 1.093 -2.174
H24 -2.933 -2.132 1.525 0.235 -0.086 0.141
H25 -2.160 -3.412 -2.422 -0.004 0.013 0.033

C=Cc1cccc(/C=C\OC(F)(F)F)c1

atom x y z Fx Fy Fz
C1 -0.504 3.229 -0.366 0.010 -0.031 -0.008
C2 -0.170 2.553 -1.470 -0.013 0.005 0.026
C3 0.005 1.098 -1.584 0.010 -0.004 0.007
C4 0.227 0.543 -2.846 0.007 0.014 -0.039
C5 0.386 -0.829 -2.998 -0.003 -0.016 -0.016
C6 0.333 -1.659 -1.890 0.010 0.015 0.017
C7 0.125 -1.128 -0.608 -0.009 0.026 -0.020
C8 0.101 -2.070 0.512 0.002 -0.076 0.037
C9 -0.023 -1.854 1.821 -0.003 -1.917 1.833
O10 -0.189 -0.582 2.347 0.015 -0.122 0.009
C11 -0.081 -0.488 3.688 0.017 -0.027 0.046
F12 -0.990 -1.230 4.321 -0.005 0.012 -0.001
F13 -0.260 0.774 4.019 -0.005 0.021 -0.008
F14 1.115 -0.881 4.124 -0.014 0.012 -0.007
C15 -0.040 0.252 -0.473 0.001 -0.022 -0.011
H16 -0.685 2.739 0.581 0.000 0.003 -0.003
H17 -0.608 4.302 -0.392 -0.002 0.019 -0.003
H18 -0.015 3.107 -2.388 0.000 0.006 -0.010
H19 0.273 1.194 -3.711 -0.010 -0.019 0.025
H20 0.553 -1.249 -3.981 -0.002 0.013 0.029
H21 0.459 -2.727 -2.006 0.000 0.000 -0.001
H22 0.206 -3.114 0.252 -0.003 -0.007 -0.013
H23 -0.022 -2.734 2.616 -0.004 2.088 -1.898
H24 -0.200 0.673 0.506 0.002 0.007 0.008